Conformers of c1nnc(CCCC2CCCCCC2)s1 (computed, gas phase, atoms numbered as in the SMILES, hydrogens last, from a machine-learned potential, ±0.4 kJ/mol):

conformer,shape,energy above the lowest (kJ/mol)
1,N3-C4-C5-C6 -116°; C4-C5-C6-C7 61°; C5-C6-C7-C8 177°; C6-C7-C8-C9 -177°,0.0
2,N3-C4-C5-C6 -111°; C4-C5-C6-C7 60°; C5-C6-C7-C8 176°; C6-C7-C8-C9 -73°,0.7
3,N3-C4-C5-C6 46°; C4-C5-C6-C7 66°; C5-C6-C7-C8 -176°; C6-C7-C8-C9 -56°,2.4
4,N3-C4-C5-C6 -67°; C4-C5-C6-C7 -59°; C5-C6-C7-C8 -87°; C6-C7-C8-C9 -176°,9.4
5,N3-C4-C5-C6 -106°; C4-C5-C6-C7 177°; C5-C6-C7-C8 -94°; C6-C7-C8-C9 -174°,10.2